Computed electron affinities of radicals (gas phase, 298.15 K, ±0.02 eV)

| radical | anion | electron affinity (eV) |
| --- | --- | --- |
| [O]P(=O)(O)OP(=O)(O)OCC1CO1 | O=P([O-])(O)OP(=O)(O)OCC1CO1 | 5.172 |
| [O]P(=O)(OCC1CO1)OP(=O)(O)O | O=P(O)(O)OP(=O)([O-])OCC1CO1 | 5.276 |
| [O]P(=O)(O)OP(=O)(O)OCCc1ccccc1 | O=P([O-])(O)OP(=O)(O)OCCc1ccccc1 | 5.293 |
| [O]P(=O)(O)OP(=O)(O)OC[SiH3] | O=P([O-])(O)OP(=O)(O)OC[SiH3] | 5.332 |
| [O]P(=O)(OCCO)OP(=O)(O)O | O=P(O)(O)OP(=O)([O-])OCCO | 5.415 |
| [O]P(=O)(OCCc1ccccc1)OP(=O)(O)O | O=P(O)(O)OP(=O)([O-])OCCc1ccccc1 | 5.434 |
| [O]P(=O)(O)OP(=O)(O)OCCCl | O=P([O-])(O)OP(=O)(O)OCCCl | 5.479 |
| [O]P(=O)(O)OP(=O)(O)OCCCO | O=P([O-])(O)OP(=O)(O)OCCCO | 5.479 |
| [O]P(=O)(OC[SiH3])OP(=O)(O)O | O=P(O)(O)OP(=O)([O-])OC[SiH3] | 5.481 |
| [O]P(=O)(OCCCO)OP(=O)(O)O | O=P(O)(O)OP(=O)([O-])OCCCO | 5.501 |
| [O]P(=O)(O)OP(=O)(O)OCCl | O=P([O-])(O)OP(=O)(O)OCCl | 5.537 |
| [O]P(=O)(OCO)OP(=O)(O)O | O=P(O)(O)OP(=O)([O-])OCO | 5.567 |
| [O]P(=O)(O)OP(=O)(O)OCCO | O=P([O-])(O)OP(=O)(O)OCCO | 5.594 |
| [O]P(=O)(O)OP(=O)(O)OCO | O=P([O-])(O)OP(=O)(O)OCO | 5.656 |
| [O]P(=O)(OCCCl)OP(=O)(O)O | O=P(O)(O)OP(=O)([O-])OCCCl | 5.687 |
| [O]P(=O)(OCCl)OP(=O)(O)O | O=P(O)(O)OP(=O)([O-])OCCl | 5.703 |